Geometry of CO/C(Cc1ccc(Cl)cc1)=N/C[Si](C)(C)C, C13H20ClNOSi, computed (isolated molecules, Å, at the energy minimum):

37
C13H20ClNOSi
C 2.3120 -2.7765 1.2801
O 2.6757 -1.6305 0.5160
C 1.7299 -1.1867 -0.3495
C 2.2136 0.0542 -1.0581
C 1.6828 1.3164 -0.4219
C 0.9409 2.2335 -1.1606
C 0.4413 3.3929 -0.5750
C 0.6899 3.6290 0.7684
Cl 0.0683 5.0640 1.5122
C 1.4305 2.7316 1.5277
C 1.9231 1.5813 0.9272
N 0.6249 -1.7915 -0.4611
C -0.4186 -1.2681 -1.3234
Si -1.9497 -0.8717 -0.2856
C -2.5715 -2.4694 0.4508
C -3.2327 -0.1257 -1.4227
C -1.5093 0.3251 1.0749
H 3.1679 -2.9870 1.9125
H 1.4281 -2.5708 1.8813
H 2.0972 -3.6201 0.6280
H 3.3022 0.0480 -1.0242
H 1.9119 0.0162 -2.1036
H 0.7452 2.0443 -2.2084
H -0.1352 4.1026 -1.1496
H 1.6144 2.9358 2.5720
H 2.4967 0.8750 1.5135
H -0.1208 -0.3969 -1.9179
H -0.7064 -2.0542 -2.0281
H -1.7754 -2.9512 1.0198
H -2.8949 -3.1643 -0.3256
H -3.4150 -2.2986 1.1211
H -2.8745 0.8066 -1.8625
H -3.4815 -0.8073 -2.2376
H -4.1549 0.0956 -0.8832
H -0.7223 -0.0841 1.7102
H -2.3785 0.5247 1.7046
H -1.1556 1.2781 0.6781

Rotational constants (GHz): 0.469, 0.255, 0.197